## Enthalpies of isomers of C13H19N3O2 (computed, isolated molecules, 298.15 K, machine-learned potential, ±1.2 kJ/mol)

isomer: ΔH relative to the lowest isomer listed (kJ/mol)
CC(=O)N[C@@H]1CO[C@H](C(C)(C)C)c2cncnc21: 10.5
CC(=O)N[C@@H]1CO[C@@H](C(C)(C)C)c2cncnc21: 0.0